Computed dissociation curves (isolated molecules, molecules kept rigid in the shapes that they have in contact, zero with the same shapes far apart, from a machine-learned potential, ±0.4 kJ/mol)

**NCC(Cl)Cl and OC=O, N···H**

| distance (Å) | energy (kJ/mol) |
| --- | --- |
| 1.40 | -15.9 |
| 1.60 | -41.4 |
| 1.80 | -46.9 |
| 2.00 | -44.0 |
| 2.20 | -38.1 |
| 2.50 | -28.9 |
| 2.80 | -21.2 |
| 3.30 | -12.8 |
| 3.80 | -8.0 |
| 4.80 | -3.5 |
| 5.80 | -1.7 |
| 7.80 | -0.6 |

**NCC[C@@H](O)F and CF, N···C**

| distance (Å) | energy (kJ/mol) |
| --- | --- |
| 3.02 | -12.4 |
| 3.22 | -20.6 |
| 3.42 | -22.4 |
| 3.62 | -21.4 |
| 3.82 | -19.2 |
| 4.12 | -15.6 |
| 4.42 | -12.3 |
| 4.92 | -8.3 |
| 5.42 | -5.6 |
| 6.42 | -2.8 |
| 7.42 | -1.5 |
| 9.42 | -0.6 |

**C#CCS and CCl, S···Cl**

| distance (Å) | energy (kJ/mol) |
| --- | --- |
| 3.42 | -9.7 |
| 3.62 | -14.7 |
| 3.82 | -15.9 |
| 4.02 | -15.2 |
| 4.22 | -13.6 |
| 4.52 | -10.9 |
| 4.82 | -8.3 |
| 5.32 | -5.2 |
| 5.82 | -3.3 |
| 6.82 | -1.4 |
| 7.82 | -0.7 |
| 9.82 | -0.2 |

**C/C=C/CO and COC, H···O**

| distance (Å) | energy (kJ/mol) |
| --- | --- |
| 1.47 | -6.6 |
| 1.67 | -25.1 |
| 1.87 | -29.0 |
| 2.07 | -27.0 |
| 2.27 | -23.0 |
| 2.57 | -17.0 |
| 2.87 | -12.1 |
| 3.37 | -6.8 |
| 3.87 | -4.0 |
| 4.87 | -1.5 |
| 5.87 | -0.7 |
| 7.87 | -0.2 |

**CP(C)CBr and C#N, P···H**

| distance (Å) | energy (kJ/mol) |
| --- | --- |
| 2.34 | -8.9 |
| 2.54 | -14.4 |
| 2.74 | -15.7 |
| 2.94 | -15.0 |
| 3.14 | -13.5 |
| 3.44 | -10.8 |
| 3.74 | -8.4 |
| 4.24 | -5.5 |
| 4.74 | -3.6 |
| 5.74 | -1.5 |
| 6.74 | -0.6 |
| 8.74 | -0.2 |

**OC(O)(S)CBr and c1cc[nH]c1, Br···C**

| distance (Å) | energy (kJ/mol) |
| --- | --- |
| 3.38 | -19.7 |
| 3.58 | -30.2 |
| 3.78 | -32.7 |
| 3.98 | -31.1 |
| 4.18 | -27.8 |
| 4.48 | -22.1 |
| 4.78 | -16.9 |
| 5.28 | -10.6 |
| 5.78 | -6.7 |
| 6.78 | -2.8 |
| 7.78 | -1.3 |
| 9.78 | -0.4 |